Proton affinities (calculated, gas phase, 298.15 K, ±0.02 eV)

**NCCOCc1ccccc1**

{"ion_formed": "[NH3+]CCOCc1ccccc1", "atom": "N", "proton_affinity_ev": 9.883}

**CC(S)CCN(C)C**

{"ion_formed": "CC(S)CC[NH+](C)C", "atom": "N", "proton_affinity_ev": 10.172}

**COc1cnccc1Cl**

{"ion_formed": "COc1c[nH+]ccc1Cl", "atom": "N", "proton_affinity_ev": 9.657}
{"ion_formed": "C[OH+]c1cnccc1Cl", "atom": "O", "proton_affinity_ev": 7.853}

**CC(C)C1CCCC(Cl)N1**

{"ion_formed": "CC(C)C1CCCC(Cl)[NH2+]1", "atom": "N", "proton_affinity_ev": 9.570}

**CCCOc1cccc(C(=O)O)c1**

{"ion_formed": "CCCOc1cccc(C(O)=[OH+])c1", "atom": "O", "proton_affinity_ev": 8.676}
{"ion_formed": "CCC[OH+]c1cccc(C(=O)O)c1", "atom": "O", "proton_affinity_ev": 8.236}